**Geometry, calculated (isolated molecules, Å, at the energy minimum)**

39
C13H18N2O4SSi
C 2.34 -2.21 2.22
H 4.61 0.05 1.49
H -4.59 2.06 0.31
C -2.56 1.40 0.85
C -2.38 0.76 -0.35
H -1.41 0.38 -5.10
N 0.61 -1.06 -1.30
H 3.13 0.97 1.79
H 1.77 -3.10 1.98
H -3.16 0.74 -1.10
O -2.68 -1.17 -3.12
C -0.64 -0.64 -1.64
H 0.05 0.77 -4.14
C -1.55 1.40 1.86
C 0.97 -0.67 -0.04
H -1.57 1.34 -3.60
C -3.83 2.09 1.08
C -0.37 0.74 1.66
H 4.43 -2.54 -0.28
O -0.40 -1.95 -3.79
H -1.74 1.92 2.79
Si 2.62 -1.18 0.69
N -4.04 2.71 2.18
H 3.83 0.92 0.17
H 3.30 -2.52 2.65
H 1.16 -1.65 -1.91
H 2.87 -3.08 -0.89
H -5.37 3.72 3.02
C 3.64 0.33 1.07
C -1.02 0.55 -4.10
H 0.35 1.18 3.37
H 3.62 -1.62 -1.55
C -1.15 0.09 -0.56
S -1.26 -0.96 -3.22
C 3.45 -2.20 -0.64
O 0.63 0.70 2.59
O -5.32 3.29 2.16
H 1.80 -1.64 2.97
C -0.13 0.07 0.44

Structure: C[Si](C)(C)c1[nH]c(S(C)(=O)=O)c2cc(/C=N/O)cc(O)c12

23
C8H12N2Si
C 0.44 -0.56 -0.46
H -1.67 0.78 2.66
H -1.88 2.62 0.17
H -2.24 1.22 -0.83
H 3.02 -2.07 -1.80
H 2.49 -0.13 -0.31
C -0.18 -1.59 -1.16
H 1.72 2.26 0.41
C -1.43 1.83 -0.43
H -0.56 -0.60 2.64
H -0.91 2.29 -1.26
H 0.80 2.62 1.87
C -1.59 -1.80 -1.19
C 0.81 -2.36 -1.82
H -2.02 -0.62 1.65
Si -0.29 0.79 0.61
N 1.78 -0.72 -0.70
H 1.84 1.20 1.83
C 1.16 1.80 1.23
C -1.22 0.01 2.02
N -2.74 -1.95 -1.20
H 0.65 -3.22 -2.44
C 2.02 -1.80 -1.51

Structure: C[Si](C)(C)c1[nH]ccc1C#N

36
C13H17N5Si
C 1.64 -0.62 -1.13
H -2.70 -1.91 4.59
H 2.60 -3.37 -2.57
Si 1.77 1.22 -0.86
H 0.31 1.40 1.13
C -3.71 0.27 0.71
H -4.59 -0.57 3.60
H -4.68 0.74 0.73
H 1.54 2.67 1.12
C -2.91 0.34 -0.40
H 4.24 1.14 -0.58
H -0.39 2.02 -1.79
N -2.69 -1.51 3.66
H 1.96 1.02 1.60
C -1.91 -1.05 1.77
C 1.36 1.61 0.91
H 3.71 2.75 -1.09
C -1.62 -0.26 -0.46
C 1.01 -1.64 -0.44
H 0.24 -2.28 1.33
C -1.09 -0.95 0.61
H 3.82 1.45 -2.27
C 2.14 -2.63 -1.94
H -1.04 -0.18 -1.37
N 1.33 -2.87 -0.94
C 0.67 2.18 -2.02
H 0.84 1.89 -3.06
C -3.67 -0.79 3.09
N 0.17 -1.52 0.67
N 2.35 -1.30 -2.11
C -3.20 -0.45 1.82
C 3.55 1.68 -1.23
N -1.60 -1.70 2.90
H 2.94 -0.89 -2.80
H -3.26 0.87 -1.27
H 0.87 3.25 -1.93

Structure: C[Si](C)(C)c1[nH]cnc1Nc1cccc2c[nH]nc12

48
C17H24N4O2Si
H -1.50 1.31 0.20
C -3.69 -0.98 5.38
C -1.56 0.68 -0.70
C 1.40 -0.95 0.61
H 1.02 1.08 -3.15
C -0.31 2.42 -2.10
H 2.46 1.46 -1.31
H 2.28 -1.72 2.39
H 0.34 2.35 -1.23
N -1.60 0.29 4.11
O -2.90 -1.15 1.27
C -0.58 -0.91 1.66
N 0.32 -1.36 2.56
H 2.20 -2.77 -1.99
N 1.46 -1.39 1.90
C -1.66 0.70 -3.24
Si 2.85 -0.86 -0.56
H 3.17 -1.60 -2.90
C -2.33 -0.64 3.49
C 3.30 0.93 -0.87
H 4.14 1.00 -1.56
H 4.03 -2.78 0.49
N -1.89 0.62 5.37
H 1.46 -1.27 -2.55
H -0.60 3.46 -2.22
H 5.16 -1.73 -0.36
C -3.41 -1.30 4.08
H 0.99 2.69 -3.86
C 0.07 -0.64 0.43
H -3.97 -2.02 3.50
C -0.79 1.45 -4.25
H -2.69 0.57 -3.58
C -2.89 -0.01 5.98
O -0.40 -0.16 -0.75
H 3.57 1.43 0.06
H -2.45 0.06 -0.63
C -1.57 1.53 -1.95
H 4.55 -1.26 1.22
C 4.27 -1.74 0.28
H -4.49 -1.45 5.93
H -0.48 0.84 -5.09
C -1.99 -0.91 2.05
H -1.24 -0.29 -3.07
H -2.45 2.17 -1.87
C 0.38 1.93 -3.38
H -1.32 2.32 -4.64
C 2.38 -1.70 -2.15
H -3.05 0.29 7.01

Structure: C[Si](C)(C)c1[nH]nc(C(=O)c2cccnn2)c1OCC1CCCC1

25
C6H14N4Si
H 0.37 0.45 3.00
H -0.61 -2.22 -2.15
H 3.97 0.75 0.66
H -0.57 -0.66 -3.00
H -2.77 1.23 -0.91
C 1.73 0.61 0.59
N 1.85 -0.78 -1.06
H -1.21 -2.35 0.86
C 3.07 0.35 0.23
N 0.14 1.10 2.25
H 1.65 -1.42 -1.81
C -1.71 -1.38 0.76
N 1.31 1.53 1.57
Si -0.89 -0.33 -0.54
C -1.05 -1.22 -2.19
H -1.70 -0.88 1.73
H -2.10 -1.35 -2.44
H -1.24 1.94 -1.46
H 2.07 1.72 2.21
H -2.75 -1.58 0.49
H -0.30 1.92 2.66
H -1.62 1.88 0.27
C 0.94 -0.14 -0.26
C -1.71 1.34 -0.67
N 3.13 -0.51 -0.79

Structure: C[Si](C)(C)c1[nH]ncc1NN